Conformers of C=C/C=C\OCC(=C)C1CC1 (calculated, gas phase, atoms numbered as in the SMILES, hydrogens last, ±0.4 kJ/mol)

conformer: shape, relative energy (kJ/mol)
- 1: C1-C2-C3-C4 -179°; C3-C4-O5-C6 -158°; C4-O5-C6-C7 70°; O5-C6-C7-C8 -123°; C6-C7-C9-C10 -90°, 0.0
- 2: C1-C2-C3-C4 -178°; C3-C4-O5-C6 -162°; C4-O5-C6-C7 70°; O5-C6-C7-C8 -126°; C6-C7-C9-C10 -96°, 0.2
- 3: C1-C2-C3-C4 180°; C3-C4-O5-C6 173°; C4-O5-C6-C7 -69°; O5-C6-C7-C8 124°; C6-C7-C9-C10 -90°, 0.9
- 4: C1-C2-C3-C4 -180°; C3-C4-O5-C6 172°; C4-O5-C6-C7 -80°; O5-C6-C7-C8 -1°; C6-C7-C9-C10 -89°, 1.5
- 5: C1-C2-C3-C4 179°; C3-C4-O5-C6 -179°; C4-O5-C6-C7 179°; O5-C6-C7-C8 -1°; C6-C7-C9-C10 155°, 4.6